Computed tautomeric equilibria (isolated molecules, 298.15 K, machine-learned potential, ±0.4 kcal/mol)

{"tautomer_a": "C#CC1=CCC(=O)C=C1", "tautomer_b": "C#Cc1ccc(O)cc1", "delta_h_a_to_b_kcal_per_mol": -18.6, "delta_g_a_to_b_kcal_per_mol": -17.9}
{"tautomer_a": "CC(=CO)CCS", "tautomer_b": "CC(C=O)CCS", "delta_h_a_to_b_kcal_per_mol": -5.7, "delta_g_a_to_b_kcal_per_mol": -6.3}
{"tautomer_a": "C#CC(C)COC(=C)O", "tautomer_b": "C#CC(C)COC(C)=O", "delta_h_a_to_b_kcal_per_mol": -25.6, "delta_g_a_to_b_kcal_per_mol": -26.1}
{"tautomer_a": "CC(O)=CC(=O)CN", "tautomer_b": "CC(=O)CC(=O)CN", "delta_h_a_to_b_kcal_per_mol": 3.5, "delta_g_a_to_b_kcal_per_mol": 2.5}
{"tautomer_a": "CC(O)=CC(O)=CN", "tautomer_b": "CC(=O)CC(=O)CN", "delta_h_a_to_b_kcal_per_mol": -12.9, "delta_g_a_to_b_kcal_per_mol": -14.5}
{"tautomer_a": "C=C(O)CC(O)=CN", "tautomer_b": "CC(=O)CC(=O)CN", "delta_h_a_to_b_kcal_per_mol": -17.8, "delta_g_a_to_b_kcal_per_mol": -19.0}
{"tautomer_a": "C=C(O)CC(O)C=N", "tautomer_b": "CC(=O)CC(=O)CN", "delta_h_a_to_b_kcal_per_mol": -16.3, "delta_g_a_to_b_kcal_per_mol": -18.4}
{"tautomer_a": "CN(C)C#CO", "tautomer_b": "CN(C)C=C=O", "delta_h_a_to_b_kcal_per_mol": -28.2, "delta_g_a_to_b_kcal_per_mol": -27.4}
{"tautomer_a": "C#CC1=COC(=C)N1", "tautomer_b": "C#Cc1coc(C)n1", "delta_h_a_to_b_kcal_per_mol": -25.1, "delta_g_a_to_b_kcal_per_mol": -25.4}